Bonds broken and formed (calculated, gas phase, 298.15 K, bond dissociation enthalpies in kJ/mol, ±2 kJ/mol):

CP(C)CCOC=O + ClCl (chlorine) → CP(C)CCl + O=COCCl
Broken: C-C in CP(C)CCOC=O 353.5, Cl-Cl in ClCl (chlorine) 242.0
Formed: C-Cl in CP(C)CCl 333.1, C-Cl in O=COCCl 336.9
ΔH = 595.5 - 670.0 = -74.5 kJ/mol